Enthalpies of isomers, calculated (gas phase, 298.15 K, ±1 kJ/mol)

C13H26O:

| isomer | enthalpy above the lowest of these (kJ/mol) |
| --- | --- |
| CCO[C@@H]1CCCCC[C@H]1C(C)(C)C | 7.7 |
| CCO[C@@H]1CCCCC[C@@H]1C(C)(C)C | 0.0 |

C11H18N4Si:

| isomer | enthalpy above the lowest of these (kJ/mol) |
| --- | --- |
| C#C/C=C(\C)CNc1[nH]nnc1[Si](C)(C)C | 5.5 |
| C#C/C=C(/C)CNc1[nH]nnc1[Si](C)(C)C | 0.0 |

C10H15N5O3:

| isomer | enthalpy above the lowest of these (kJ/mol) |
| --- | --- |
| O=C([C@@H]1NC[C@@H]2CCO[C@]21CCO)n1cnnn1 | 66.5 |
| O=C([C@@H]1NC[C@H]2CCO[C@@]21CCO)n1cnnn1 | 57.8 |
| O=C([C@@H]1NC[C@H]2CCO[C@]21CCO)n1cnnn1 | 6.7 |
| O=C([C@@H]1NC[C@@H]2CCO[C@@]21CCO)n1cnnn1 | 0.0 |

C6H9F3O5:

| isomer | enthalpy above the lowest of these (kJ/mol) |
| --- | --- |
| O=C(O)CC[C@@H](O)[C@H](O)OC(F)(F)F | 1.4 |
| O=C(O)CC[C@@H](O)[C@@H](O)OC(F)(F)F | 0.0 |

C8H9F3N8O2:

| isomer | enthalpy above the lowest of these (kJ/mol) |
| --- | --- |
| O=[N+]([O-])[C@@H]1N[C@@H](/N=N/c2cnncn2)[C@@H](CF)N1C(F)F | 4.2 |
| O=[N+]([O-])[C@@H]1N[C@@H](/N=N/c2cnncn2)[C@H](CF)N1C(F)F | 0.0 |

C8H12O:

| isomer | enthalpy above the lowest of these (kJ/mol) |
| --- | --- |
| O=CC/C=C\C1CCC1 | 4.6 |
| O=CC/C=C/C1CCC1 | 0.0 |

C8H13NO2:

| isomer | enthalpy above the lowest of these (kJ/mol) |
| --- | --- |
| CC(=O)CC(=O)/N=C\C(C)C | 3.1 |
| CC(=O)CC(=O)/N=C/C(C)C | 0.0 |

C11H15F3N4OS:

| isomer | enthalpy above the lowest of these (kJ/mol) |
| --- | --- |
| CN(C)c1cc2c(nn1)[C@@H](N)CSC[C@H]2OC(F)(F)F | 2.3 |
| CN(C)c1cc2c(nn1)[C@@H](N)CSC[C@@H]2OC(F)(F)F | 0.0 |